# Bond dissociation enthalpy by substituent, computed (gas phase, 298.15 K, from a machine-learned potential, ±0.5 kcal/mol)

substituent: molecule; product; bond dissociation enthalpy (kcal/mol)
- vinyl: C=CCCCON=O; C=C[CH]CCON=O + [H]; 85.9
- hydroxymethyl: O=NOCCCCO; O=NOCC[CH]CO + [H]; 100.0
- methoxy: COCCCON=O; CO[CH]CCON=O + [H]; 95.0
- chloro: O=NOCCCCl; O=NOCC[CH]Cl + [H]; 97.8
- H: CCCON=O; [CH2]CCON=O + [H]; 101.9
- phenyl: O=NOCCCc1ccccc1; O=NOCC[CH]c1ccccc1 + [H]; 88.6
- carbamoyl: NC(=O)CCCON=O; NC(=O)[CH]CCON=O + [H]; 95.3

- mercapto: CN(C)c1ccccc1S; CN(C)c1[c]cccc1S + [H]; 111.9
- methylsulfonyl: CN(C)c1ccccc1S(C)(=O)=O; CN(C)c1[c]cccc1S(C)(=O)=O + [H]; 112.3
- carbamoyl: CN(C)c1ccccc1C(N)=O; CN(C)c1[c]cccc1C(N)=O + [H]; 111.7
- ethynyl: C#Cc1ccccc1N(C)C; C#Cc1ccc[c]c1N(C)C + [H]; 112.1
- fluoro: CN(C)c1ccccc1F; CN(C)c1[c]cccc1F + [H]; 110.1
- trifluoromethyl: CN(C)c1ccccc1C(F)(F)F; CN(C)c1[c]cccc1C(F)(F)F + [H]; 112.8
- methoxy: COc1ccccc1N(C)C; COc1ccc[c]c1N(C)C + [H]; 111.8
- isopropyl: CC(C)c1ccccc1N(C)C; CC(C)c1ccc[c]c1N(C)C + [H]; 111.6
- methylthio: CSc1ccccc1N(C)C; CSc1ccc[c]c1N(C)C + [H]; 112.2
- ethyl: CCc1ccccc1N(C)C; CCc1ccc[c]c1N(C)C + [H]; 111.8
- chloro: CN(C)c1ccccc1Cl; CN(C)c1[c]cccc1Cl + [H]; 112.0
- phenyl: CN(C)c1ccccc1-c1ccccc1; CN(C)c1[c]cccc1-c1ccccc1 + [H]; 111.7

- cyano: COc1ccc2cccc(C#N)c2c1; COc1ccc2c[c]cc(C#N)c2c1 + [H]; 113.8
- ethyl: CCc1cccc2ccc(OC)cc12; CCc1c[c]cc2ccc(OC)cc12 + [H]; 112.8
- dimethylamino: COc1ccc2cccc(N(C)C)c2c1; COc1ccc2c[c]cc(N(C)C)c2c1 + [H]; 112.5
- tert-butyl: COc1ccc2cccc(C(C)(C)C)c2c1; COc1ccc2c[c]cc(C(C)(C)C)c2c1 + [H]; 112.7
- carboxy: COc1ccc2cccc(C(=O)O)c2c1; COc1ccc2c[c]cc(C(=O)O)c2c1 + [H]; 113.5
- nitro: COc1ccc2cccc([N+](=O)[O-])c2c1; COc1ccc2c[c]cc([N+](=O)[O-])c2c1 + [H]; 114.0
- methoxy: COc1ccc2cccc(OC)c2c1; COc1ccc2c[c]cc(OC)c2c1 + [H]; 112.7
- acetoxy: COc1ccc2cccc(OC(C)=O)c2c1; COc1ccc2c[c]cc(OC(C)=O)c2c1 + [H]; 113.3
- acetyl: COc1ccc2cccc(C(C)=O)c2c1; COc1ccc2c[c]cc(C(C)=O)c2c1 + [H]; 113.3
- methylthio: COc1ccc2cccc(SC)c2c1; COc1ccc2c[c]cc(SC)c2c1 + [H]; 112.9
- phenyl: COc1ccc2cccc(-c3ccccc3)c2c1; COc1ccc2c[c]cc(-c3ccccc3)c2c1 + [H]; 112.9
- acetamido: COc1ccc2cccc(NC(C)=O)c2c1; COc1ccc2c[c]cc(NC(C)=O)c2c1 + [H]; 113.5